Vibrations of C[S@@](=O)[C@H]1CCN=N1, C4H8N2OS, computed (isolated molecules, harmonic)

Frequencies (harmonic, cm-1): 75, 115, 191, 197, 222, 295, 375, 382, 504, 632, 700, 757, 836, 854, 903, 920, 951, 962, 976, 1038, 1072, 1107, 1148, 1226, 1245, 1266, 1321, 1329, 1336, 1453, 1468, 1473, 1498, 1594, 3051, 3080, 3088, 3106, 3131, 3146, 3154, 3175
Zero-point energy: 331.1 kJ/mol
Entropy at 298.15 K (vibrations below 60 cm^-1 counted as 60): 372.2 J/(mol K)
Rotational constants (GHz): 3.236, 1.478, 1.339